Bond lengths and angles (calculated, isolated molecules, atoms numbered as in the SMILES, hydrogens last):

N#CC[C@H]1C=C[C@@H](Cc2ccccc2)C=C1:

bond     length (Å)
N1#C2    1.156
C2-C3    1.462
C3-C4    1.546
C4-C5    1.500
C5=C6    1.332
C6-C7    1.498
C7-C8    1.554
C8-C9    1.503
C9:C10   1.396
C10:C11  1.391
C11:C12  1.391
C12:C13  1.391
C13:C14  1.391
C7-C15   1.498
C15=C16  1.332
C16-C4   1.500
C14:C9   1.396

angle       value (degrees)
N1-C2-C3    178.2
C2-C3-C4    111.9
C3-C4-C5    110.9
C3-C4-C16   108.9
C5-C4-C16   112.0
C4-C5-C6    123.1
C5-C6-C7    123.8
C6-C7-C8    111.2
C6-C7-C15   111.7
C8-C7-C15   111.3
C7-C8-C9    113.6
C8-C9-C10   120.8
C8-C9-C14   120.8
C10-C9-C14  118.4

N#CC[C@H]1C=C[C@@H](Cl)C=C1:

bond    length (Å)
N1#C2   1.156
C2-C3   1.462
C3-C4   1.544
C4-C5   1.497
C5=C6   1.332
C6-C7   1.489
C7-Cl8  1.820
C7-C9   1.489
C9=C10  1.332
C10-C4  1.497

angle      value (degrees)
N1-C2-C3   177.7
C2-C3-C4   111.6
C3-C4-C5   109.2
C3-C4-C10  110.7
C5-C4-C10  112.7
C4-C5-C6   123.8
C5-C6-C7   122.8
C6-C7-Cl8  108.5
C6-C7-C9   114.0
Cl8-C7-C9  108.7
C7-C9-C10  123.0
C9-C10-C4  123.7